Reaction energies, calculated (gas phase, 298.15 K, ±0.6 kcal/mol):

{"reaction": "N#Cc1c(N)csc1Cl + Cl → N#Cc1cscc1N + ClCl", "type": "reverse of the chlorination of the aromatic ring", "reaction_enthalpy_kcal_per_mol": 24.2, "delta_g_kcal_per_mol": 23.8}
{"reaction": "N#Cc1csc([N+](=O)[O-])c1N + O → N#Cc1cscc1N + O[N+](=O)[O-]", "type": "reverse of the nitration of the aromatic ring with nitric acid", "reaction_enthalpy_kcal_per_mol": 30.7, "delta_g_kcal_per_mol": 29.4}
{"reaction": "C#N + Cc1cscc1N → N#Cc1cscc1N + C", "type": "reverse of the exchange of groups with methane", "reaction_enthalpy_kcal_per_mol": -9.6, "delta_g_kcal_per_mol": -9.0}
{"reaction": "N#Cc1csc(Cl)c1N + Cl → N#Cc1cscc1N + ClCl", "type": "reverse of the chlorination of the aromatic ring", "reaction_enthalpy_kcal_per_mol": 25.8, "delta_g_kcal_per_mol": 25.4}